Enthalpies of isomers of C9H19N2P, calculated (gas phase, 298.15 K, machine-learned potential, ±0.01 eV)

| isomer | ΔH relative to the lowest isomer listed (eV) |
| --- | --- |
| CP(C)N1CC[C@H]2CCNC[C@H]21 | 0.000 |
| CP(C)N1CC[C@H]2CCNC[C@@H]21 | 0.071 |